## Electron affinities of radicals, computed (isolated molecules, 298.15 K, ±2 kJ/mol)

radical	anion	electron affinity (kJ/mol)
[N-]=[N+]=C[CH]C(=O)NCF	[N-]=[N+]=C[CH-]C(=O)NCF	150.3
O=C1OC(c2ccccc2)C[C]1F	O=C1OC(c2ccccc2)C[C-]1F	181.8
CC(=O)O[C]1CC(C)OC1=O	CC(=O)O[C-]1CC(C)OC1=O	192.5
[CH2]C(=O)OC1CC(C)OC1=O	[CH2-]C(=O)OC1CC(C)OC1=O	211.4
COC(=O)[CH]C(O)CC(F)(F)F	COC(=O)[CH-]C(O)CC(F)(F)F	223.3
[CH2]C(=O)OC=CP	[CH2-]C(=O)OC=CP	226.9
CS[N]C(=O)O	CS[N-]C(=O)O	231.3
COC(=O)CC([O])CC(F)(F)F	COC(=O)CC([O-])CC(F)(F)F	256.6
[S]c1cnc(Br)nc1	[S-]c1cnc(Br)nc1	303.1
[N-]=[N+]=CCC(=O)[N]CF	[N-]=[N+]=CCC(=O)[N-]CF	326.8
[O]B(O)C1CCOC1F	[O-]B(O)C1CCOC1F	330.3
CSNC([O])=O	CSNC(=O)[O-]	351.6
O=CC1=N[N]C(Cc2ccccc2)=C1	O=Cc1cc(Cc2ccccc2)[n-]n1	354.7